Reaction enthalpies from bond strengths (calculated, isolated molecules, 298.15 K, bond dissociation enthalpies in kJ/mol, machine-learned potential, ±2 kJ/mol)

C#Cc1nc(N(C)C)c[nH]1 + bromine, BrBr → bromoacetylene, C#CBr + CN(C)c1c[nH]c(Br)n1: ΔH 41.6 kJ/mol
  broken: C-C in C#Cc1nc(N(C)C)c[nH]1 599.8, Br-Br in bromine, BrBr 192.5
  formed: C-Br in bromoacetylene, C#CBr 398.6, C-Br in CN(C)c1c[nH]c(Br)n1 352.1